Conformers (calculated, gas phase, atoms numbered as in the SMILES, hydrogens last, from a machine-learned potential, ±0.1 kcal/mol)

COC(=O)[C@@H]1CCC=C[C@H]1[C@@H]1CO1:

conformer: shape, relative energy (kcal/mol)
- 1: C1-O2-C3-O4 5°; O2-C3-C5-C6 -127°; C9-C10-C11-C12 -95°, 0.00
- 2: C1-O2-C3-O4 0°; O2-C3-C5-C6 -54°; C9-C10-C11-C12 -94°, 0.63
- 3: C1-O2-C3-O4 0°; O2-C3-C5-C6 168°; C9-C10-C11-C12 -96°, 0.67
- 4: C1-O2-C3-O4 -2°; O2-C3-C5-C6 -87°; C9-C10-C11-C12 143°, 0.72
- 5: C1-O2-C3-O4 1°; O2-C3-C5-C6 174°; C9-C10-C11-C12 28°, 1.35

COC(=O)[C@@H]1CCC=C[C@H]1[C@H]1CO1:

- 1: C1-O2-C3-O4 -1°; O2-C3-C5-C6 -90°; C9-C10-C11-C12 -141°, 0.00
- 2: C1-O2-C3-O4 0°; O2-C3-C5-C6 58°; C9-C10-C11-C12 -144°, 0.89
- 3: C1-O2-C3-O4 3°; O2-C3-C5-C6 -95°; C9-C10-C11-C12 82°, 1.06
- 4: C1-O2-C3-O4 0°; O2-C3-C5-C6 -75°; C9-C10-C11-C12 -10°, 1.64

COC(=O)[C@@H]1CCC=C[C@@H]1CC#N:

- 1: C1-O2-C3-O4 4°; O2-C3-C5-C6 -160°; C9-C10-C11-C12 156°, 0.00
- 2: C1-O2-C3-O4 0°; O2-C3-C5-C6 -71°; C9-C10-C11-C12 -179°, 0.42
- 3: C1-O2-C3-O4 1°; O2-C3-C5-C6 -37°; C9-C10-C11-C12 56°, 1.05
- 4: C1-O2-C3-O4 -3°; O2-C3-C5-C6 38°; C9-C10-C11-C12 160°, 1.25
- 5: C1-O2-C3-O4 0°; O2-C3-C5-C6 -170°; C9-C10-C11-C12 -57°, 1.58

COC(=O)[C@@H]1CCC=C[C@@H]1CC(=O)O:

- 1: C1-O2-C3-O4 0°; O2-C3-C5-C6 -172°; C9-C10-C11-C12 64°; C10-C11-C12-O13 17°; C11-C12-O14-H28 -178°, 0.00
- 2: C1-O2-C3-O4 -1°; O2-C3-C5-C6 -68°; C9-C10-C11-C12 170°; C10-C11-C12-O13 -9°; C11-C12-O14-H28 179°, 0.80
- 3: C1-O2-C3-O4 -3°; O2-C3-C5-C6 11°; C9-C10-C11-C12 159°; C10-C11-C12-O13 120°; C11-C12-O14-H28 177°, 1.12
- 4: C1-O2-C3-O4 1°; O2-C3-C5-C6 -10°; C9-C10-C11-C12 65°; C10-C11-C12-O13 11°; C11-C12-O14-H28 -178°, 1.13
- 5: C1-O2-C3-O4 -1°; O2-C3-C5-C6 -72°; C9-C10-C11-C12 71°; C10-C11-C12-O13 5°; C11-C12-O14-H28 -179°, 1.30